Computed bond strengths of C#Cc1cc(C(C)C)cc(OC)n1 (isolated molecules, 298.15 K, ±0.02 eV)

bond: radicals formed; bond dissociation enthalpy (eV)
C-O: C#Cc1cc(C(C)C)cc([O])n1 + methyl radical ([CH3]); 3.226
C-C: C#Cc1cc([CH]C)cc(OC)n1 + methyl radical ([CH3]); 3.369
C-H: C#Cc1cc([C](C)C)cc(OC)n1 + hydrogen atom ([H]); 3.787
C-H: C#Cc1cc(C(C)C)cc(O[CH2])n1 + hydrogen atom ([H]); 4.272
C-H: C#Cc1cc(C([CH2])C)cc(OC)n1 + hydrogen atom ([H]); 4.414
C-C: C#Cc1c[c]cc(OC)n1 + isopropyl radical (C[CH]C); 4.420
C-O: C#Cc1cc(C(C)C)c[c]n1 + methoxy radical (C[O]); 4.546
C-H: C#Cc1[c]c(C(C)C)cc(OC)n1 + hydrogen atom ([H]); 4.968
C-H: C#Cc1cc(C(C)C)[c]c(OC)n1 + hydrogen atom ([H]); 4.971
C-H: [C]#Cc1cc(C(C)C)cc(OC)n1 + hydrogen atom ([H]); 5.693
C-C: [C]#C + COc1cc(C(C)C)c[c]n1; 5.823